Calculated heats of reaction (gas phase, 298.15 K, from a machine-learned potential, ±3 kJ/mol)

reaction: reaction enthalpy (kJ/mol)
O=C1NCC1c1ccc([N+](=O)[O-])cc1 + 3 hydrogen, [H][H] → Nc1ccc(C2CNC2=O)cc1 + 2 water, O: -456.7
O=C1NCC1c1ccccc1 + nitric acid, O[N+](=O)[O-] → O=C1NCC1c1cccc([N+](=O)[O-])c1 + water, O: -128.9
O=C1NCC1c1ccco1 + nitric acid, O[N+](=O)[O-] → O=C1NCC1c1ccc([N+](=O)[O-])o1 + water, O: -107.8
O=C1NCC1c1cccs1 + chlorine, ClCl → O=C1NCC1c1ccc(Cl)s1 + hydrogen chloride, Cl: -106.0